## Calculated enthalpies of isomers (isolated molecules, 298.15 K)

### C9H12N4OS2 (±0.3 kcal/mol)

| isomer | enthalpy above the lowest of these (kcal/mol) |
| --- | --- |
| C#C[C@@H](N[C@]1(O)CCCSC1)c1nnns1 | 1.4 |
| C#C[C@@H](N[C@@]1(O)CCCSC1)c1nnns1 | 0.0 |

### C12H21NO2S (±0.3 kcal/mol)

| isomer | enthalpy above the lowest of these (kcal/mol) |
| --- | --- |
| CC(C)(C)[C@@H]1C[C@H](C#N)CC[C@@H]1S(C)(=O)=O | 1.3 |
| CC(C)(C)[C@@H]1C[C@@H](C#N)CC[C@H]1S(C)(=O)=O | 0.7 |
| CC(C)(C)[C@@H]1C[C@H](C#N)CC[C@H]1S(C)(=O)=O | 0.2 |
| CC(C)(C)[C@@H]1C[C@@H](C#N)CC[C@@H]1S(C)(=O)=O | 0.0 |

### C10H12O2 (±0.2 kcal/mol)

| isomer | enthalpy above the lowest of these (kcal/mol) |
| --- | --- |
| C#CC[C@@H]1COC(=O)[C@@H]1C(=C)C | 1.7 |
| C#CC[C@@H]1COC(=O)[C@H]1C(=C)C | 0.0 |

### C18H25NO2S (±0.9 kcal/mol)

| isomer | enthalpy above the lowest of these (kcal/mol) |
| --- | --- |
| C=Cc1cocc1N(CS[C@H]1C[C@H]2CCCC[C@H]2C1)C(C)=O | 27.0 |
| CS[C@@]1(CO[C@]23CCC[C@H]2COC3)Cc2ccccc2CN1 | 25.5 |
| COC(=O)c1ccccc1C[C@@H]1CC[C@@H]2CNC[C@H]2CCS1 | 11.4 |
| COC(=O)c1cc(C[C@@H]2CC[C@H]3CCC[C@H]3N2)ccc1SC | 4.8 |
| O=S(=O)([C@@H]1CC[C@H]2CCC[C@@H]2C1)[C@H]1CCc2cccnc2C1 | 0.2 |
| CC[C@@]1(SC)CNC[C@H]1C(=O)O[C@H]1CCCc2ccccc21 | 0.0 |

### C7H16N2O3S (±0.2 kcal/mol)

| isomer | enthalpy above the lowest of these (kcal/mol) |
| --- | --- |
| CN[C@@]1(CN)O[C@H](SC)O[C@@H]1OC | 3.0 |
| CN[C@@]1(CN)O[C@@H](SC)O[C@H]1OC | 0.8 |
| CN[C@@]1(CN)O[C@@H](SC)O[C@@H]1OC | 0.5 |
| CN[C@@]1(CN)O[C@H](SC)O[C@H]1OC | 0.0 |

### C6H9Br (±0.3 kcal/mol)

| isomer | enthalpy above the lowest of these (kcal/mol) |
| --- | --- |
| CC(C)C1=C[C@@H]1Br | 44.2 |
| C/C=C(\Br)C1CC1 | 25.6 |
| CCC1=C[C@@H](Br)C1 | 25.1 |
| Br[C@@H]1C=CCCC1 | 0.0 |
| Br[C@@H]1CC=CCC1 | 0.0 |